# Proton affinities, calculated (isolated molecules, 298.15 K, ±0.6 kcal/mol)

## C=CCCOCOCc1ccco1

| ion formed | atom | proton affinity (kcal/mol) |
| --- | --- | --- |
| C=CCC[OH+]COCc1ccco1 | O | 208.2 |
| C=CCCOC[OH+]Cc1ccco1 | O | 199.1 |

## CN(C)c1ncccc1C(F)(F)F

| ion formed | atom | proton affinity (kcal/mol) |
| --- | --- | --- |
| CN(C)c1[nH+]cccc1C(F)(F)F | N | 225.1 |
| C[NH+](C)c1ncccc1C(F)(F)F | N | 224.2 |